# Calculated tautomers (isolated molecules, 298.15 K, ±0.5 kcal/mol)

tautomer A,tautomer B,ΔH (A to B) (kcal/mol),ΔG (A to B) (kcal/mol)
COC(=O)COC(=O)C[N+](=O)[O-],COC(O)=COC(O)=C[N+](=O)[O-],41.2,41.6
COC(=O)COC(=O)C[N+](=O)[O-],COC(=O)COC(O)=C=[N+]([O-])O,61.6,61.4
COC(=O)COC(=O)C[N+](=O)[O-],COC(=O)COC(=O)C=[N+]([O-])O,11.1,11.4
COC(=O)COC(=O)C[N+](=O)[O-],COC(=O)COC(O)=C[N+](=O)[O-],10.7,11.9
COC(=O)COc1ccccc1,COC(O)=COc1ccccc1,24.2,24.3
COC(=O)CS,COC(O)=CS,20.0,20.9
COC(=O)CS,COC(O)C=S,27.8,28.1
COC(=O)C[Si](C)(C)C,COC(O)=C[Si](C)(C)C,23.7,23.8